Computed reaction enthalpies from bond strengths (isolated molecules, 298.15 K, bond dissociation enthalpies in kJ/mol, from a machine-learned potential, ±2 kJ/mol):

CC(C[N+](=O)[O-])C(=O)O + BrBr → O=[N+]([O-])CBr + CC(Br)C(=O)O: ΔH 16.7 kJ/mol
  broken: C-C in CC(C[N+](=O)[O-])C(=O)O 343.4, Br-Br in BrBr 192.5
  formed: C-Br in O=[N+]([O-])CBr 265.3, C-Br in CC(Br)C(=O)O 253.9

NC(=O)c1cccc(NCC2CC2)c1 + ClCl → NC(=O)c1cc(NCC2CC2)ccc1Cl + Cl: ΔH -112.0 kJ/mol
  broken: C-H in NC(=O)c1cccc(NCC2CC2)c1 467.9, Cl-Cl in ClCl 242.0
  formed: C-Cl in NC(=O)c1cc(NCC2CC2)ccc1Cl 390.8, H-Cl in Cl 431.1